# Bonds broken and formed (calculated, isolated molecules, 298.15 K, bond dissociation enthalpies in kJ/mol, ±2 kJ/mol)

C=Cc1nc(C)co1 + Cl → C=CCl + Cc1cocn1; broken C-C in C=Cc1nc(C)co1 524, Cl-H in Cl 431; formed C-Cl in C=CCl 396, C-H in Cc1cocn1 496; ΔH 955 - 892 = 63 kJ/mol

C=COC(=O)CC(C)=O + BrBr → CC(=O)Br + C=COC(=O)CBr; broken C-C in C=COC(=O)CC(C)=O 324, Br-Br in BrBr 192; formed C-Br in CC(=O)Br 290, C-Br in C=COC(=O)CBr 260; ΔH 516 - 550 = -34 kJ/mol